Computed electron affinities of radicals (gas phase, 298.15 K, ±0.5 kcal/mol)

| radical | anion | electron affinity (kcal/mol) |
| --- | --- | --- |
| CSC=C(O)C[CH]C#N | CSC=C(O)C[CH-]C#N | 39.8 |
| C#Cc1cccc(C=CCOC([CH2])=O)c1 | C#Cc1cccc(C=CCOC([CH2-])=O)c1 | 45.2 |
| CSC=C([O])CCC#N | CSC=C([O-])CCC#N | 52.6 |
| [C]#Cc1cccc(C=CCOC(C)=O)c1 | [C-]#Cc1cccc(C=CCOC(C)=O)c1 | 76.5 |